Enthalpies of isomers of C6H6ClNO (computed, isolated molecules, 298.15 K, ±0.19 kcal/mol)

isomer: enthalpy above the lowest of these (kcal/mol)
- CC#C[C@@H]1C(=O)N[C@@H]1Cl: 1.0
- CC#C[C@@H]1C(=O)N[C@H]1Cl: 0.0